Computed bonds broken and formed (isolated molecules, 298.15 K, bond dissociation enthalpies in kcal/mol, machine-learned potential, ±0.5 kcal/mol):

C=C(C)CCC(=O)O + hydrogen peroxide (OO) -> water (O) + C=C(C)CC(O)C(=O)O
Broken: H-C in C=C(C)CCC(=O)O 94.6, O-O in hydrogen peroxide (OO) 50.1
Formed: H-O in water (O) 118.6, C-O in C=C(C)CC(O)C(=O)O 89.8
ΔH = 144.7 - 208.4 = -63.7 kcal/mol

C=C(C)CCC=O + methane (C) -> propanal (CCC=O) + isobutene (C=C(C)C)
Broken: C-C in C=C(C)CCC=O 69.7, C-H in methane (C) 104.7
Formed: C-C in propanal (CCC=O) 83.5, C-H in isobutene (C=C(C)C) 89.0
ΔH = 174.4 - 172.5 = 1.9 kcal/mol

C=C(C)CCCC + water (O) -> C=C(C)O + butane (CCCC)
Broken: C-C in C=C(C)CCCC 98.1, O-H in water (O) 118.6
Formed: C-O in C=C(C)O 109.7, C-H in butane (CCCC) 101.3
ΔH = 216.7 - 211.0 = 5.7 kcal/mol

C=C(C)CCCN + chlorine (ClCl) -> hydrogen chloride (Cl) + C=C(CCl)CCCN
Broken: H-C in C=C(C)CCCN 88.4, Cl-Cl in chlorine (ClCl) 57.8
Formed: H-Cl in hydrogen chloride (Cl) 103.0, C-Cl in C=C(CCl)CCCN 70.8
ΔH = 146.2 - 173.8 = -27.6 kcal/mol

C=CCCC#N + bromine (BrBr) -> hydrogen bromide (Br) + C=CCC(Br)C#N
Broken: H-C in C=CCCC#N 93.3, Br-Br in bromine (BrBr) 46.0
Formed: H-Br in hydrogen bromide (Br) 87.2, C-Br in C=CCC(Br)C#N 58.8
ΔH = 139.3 - 146.0 = -6.7 kcal/mol